Calculated positions (Å) and forces (eV/Å, ±0.009), distorted molecules. Atoms in the order of the SMILES, hydrogens last

# C#CC[C@H]1C[C@H]1/C=C/C

Energy above the relaxed shape: 0.519 eV

Positions:
C1 0.064 -3.373 -0.943
C2 -0.527 -2.323 -0.983
C3 -1.217 -1.034 -1.049
C4 -0.389 0.020 -1.744
C5 -0.614 1.466 -1.404
C6 0.656 0.787 -0.968
C7 0.928 0.474 0.455
C8 0.395 1.105 1.502
C9 0.679 0.756 2.929
H10 0.578 -4.301 -0.905
H11 -1.449 -0.704 -0.035
H12 -2.168 -1.162 -1.569
H13 -0.137 -0.211 -2.769
H14 -0.558 2.198 -2.195
H15 -1.352 1.675 -0.643
H16 1.538 1.033 -1.546
H17 1.618 -0.343 0.635
H18 -0.288 1.930 1.325
H19 1.387 -0.067 2.996
H20 1.174 1.781 3.572
H21 -0.234 0.464 3.449

Forces:
C1 0.000 0.003 -0.002
C2 -0.002 0.011 0.000
C3 -0.030 -0.010 -0.006
C4 0.011 0.009 0.013
C5 0.010 -0.025 -0.007
C6 -0.024 0.005 -0.006
C7 0.021 -0.019 -0.003
C8 0.052 0.161 0.196
C9 1.217 2.620 1.471
H10 0.002 -0.005 0.001
H11 0.005 -0.005 0.000
H12 0.013 0.004 0.008
H13 0.001 -0.003 -0.010
H14 0.004 0.003 -0.001
H15 -0.009 0.009 0.008
H16 0.002 -0.002 0.012
H17 0.034 -0.009 0.004
H18 -0.011 -0.009 0.003
H19 0.105 0.130 0.091
H20 -1.472 -3.054 -1.885
H21 0.072 0.189 0.114

# C#C[C@H]1C[C@@H]1/C=C\CN

Energy above the relaxed shape: 0.278 eV

Positions:
C1 -2.818 1.482 -1.424
C2 -1.655 1.464 -1.148
C3 -0.230 1.468 -0.783
C4 0.278 2.455 0.203
C5 0.155 0.999 0.616
C6 1.350 0.219 0.759
C7 1.481 -1.136 0.459
C8 0.368 -1.935 -0.129
N9 0.185 -3.152 0.687
H10 -3.879 1.482 -1.650
H11 0.432 1.206 -1.602
H12 1.267 2.818 0.007
H13 -0.441 3.167 0.588
H14 -0.677 0.758 1.243
H15 2.254 0.701 1.151
H16 2.426 -1.687 0.616
H17 0.662 -2.281 -1.099
H18 -0.509 -1.330 -0.205
H19 -0.527 -3.774 0.279
H20 -0.152 -2.878 1.636

Forces:
C1 -1.943 -0.042 -0.375
C2 2.051 0.117 0.528
C3 -1.329 -0.418 -0.749
C4 -0.421 -0.082 0.446
C5 -0.713 1.404 -0.967
C6 2.509 -3.431 0.088
C7 0.006 2.217 0.343
C8 0.475 -0.737 1.030
N9 -0.768 0.025 0.831
H10 0.852 0.008 0.138
H11 -0.027 -0.102 0.217
H12 0.292 0.180 0.112
H13 0.195 -0.080 0.035
H14 -0.381 -0.060 0.235
H15 -0.391 -0.060 -0.092
H16 -0.566 0.592 -0.003
H17 0.092 -0.074 -0.760
H18 -0.697 0.391 -0.215
H19 0.441 0.553 0.295
H20 0.324 -0.399 -1.139

# CC[C@H]1C[C@H]1/C=C/C(C)C

Energy above the relaxed shape: 2.002 eV

Positions:
C1 2.345 -1.275 1.521
C2 1.432 -2.397 0.934
C3 1.389 -2.266 -0.643
C4 0.115 -2.590 -1.304
C5 0.510 -1.218 -1.177
C6 -0.384 -0.258 -0.377
C7 -0.553 0.972 -0.621
C8 -1.456 1.890 0.139
C9 -2.677 2.449 -0.712
C10 -0.681 3.075 0.700
H11 3.320 -1.365 1.125
H12 2.028 -0.314 1.435
H13 2.487 -1.441 2.652
H14 1.796 -3.404 1.153
H15 0.482 -2.310 1.376
H16 2.365 -2.392 -1.105
H17 0.303 -3.071 -2.368
H18 -0.670 -3.000 -0.676
H19 0.855 -0.642 -2.090
H20 -0.937 -0.752 0.464
H21 -0.133 1.464 -1.526
H22 -1.942 1.284 0.942
H23 -2.125 3.022 -1.522
H24 -3.238 3.145 -0.134
H25 -3.188 1.748 -1.097
H26 -0.221 3.632 0.015
H27 -1.348 3.733 1.263
H28 0.028 2.642 1.514

Forces:
C1 0.338 -3.964 2.658
C2 1.906 0.958 -1.830
C3 0.697 0.139 3.489
C4 0.342 -3.499 -3.536
C5 -0.865 4.809 -1.169
C6 1.251 -5.964 1.408
C7 -1.025 4.903 -1.974
C8 -1.946 -0.029 0.289
C9 6.761 4.722 1.604
C10 -1.235 -3.188 5.037
H11 1.097 0.005 -0.607
H12 -1.323 2.582 -0.713
H13 -0.281 0.127 -1.496
H14 0.213 0.211 0.240
H15 -1.418 0.056 0.234
H16 -0.375 -0.182 -0.116
H17 -1.051 0.866 2.310
H18 0.009 0.049 -0.322
H19 -0.291 -1.095 0.935
H20 0.528 0.616 -0.610
H21 0.166 -0.511 0.633
H22 0.636 0.539 -0.161
H23 -1.091 -0.415 0.536
H24 -0.500 0.374 0.423
H25 -3.881 -5.018 -2.753
H26 2.134 1.933 -2.831
H27 -0.095 -0.028 -0.098
H28 -0.702 1.005 -1.580